**Geometry, computed (isolated molecules, Å, at the energy minimum)**

CC(=O)/C=C/[C@@H](C=O)B(O)O, C6H9BO4

Rotational constants (GHz): 1.970, 0.507, 0.444

20
CC(=O)/C=C/[C@@H](C=O)B(O)O C6H9BO4
C -1.166 0.505 -0.390
C 3.010 -0.616 0.747
C -1.237 1.261 -1.694
H -1.628 1.173 0.349
C 0.234 0.193 0.028
H -2.389 -2.590 0.155
O 2.654 0.895 2.549
H 3.990 -0.715 1.203
O -3.326 -0.730 -1.076
H 0.292 1.373 1.776
H 2.516 -1.587 0.724
H 3.119 -0.275 -0.282
C 0.820 0.689 1.122
H 0.786 -0.495 -0.604
H -3.443 0.108 -1.546
C 2.198 0.367 1.553
B -2.137 -0.769 -0.436
O -2.282 1.567 -2.225
H -0.278 1.537 -2.163
O -1.733 -1.890 0.212

CC(=O)/C=C\[C@@H](C=O)C(C)(C)C, C10H16O2

Rotational constants (GHz): 1.381, 0.608, 0.515

28
CC(=O)/C=C\[C@@H](C=O)C(C)(C)C C10H16O2
H -2.813 2.482 2.843
H 2.515 -0.017 -0.309
H -1.151 3.122 2.893
C 0.704 -1.221 -0.358
C -0.341 -0.215 -2.414
O -2.058 0.611 1.353
H 0.452 -2.662 -1.984
C 2.147 -0.935 -0.767
H 1.286 -2.013 1.557
C 0.282 -2.584 -0.910
H 2.251 -0.842 -1.849
C 0.602 -1.259 1.164
H 0.866 -3.368 -0.428
C -0.267 -0.117 -0.904
H -1.027 -0.986 -2.802
H 0.869 -0.298 1.603
C -0.376 2.038 0.448
C -1.972 2.815 2.244
O 0.298 0.468 -3.179
H -2.256 3.685 1.651
H 0.961 1.680 -1.099
H -1.253 -0.344 -0.502
H -0.773 -2.779 -0.710
H 0.040 3.029 0.584
C -1.515 1.701 1.338
H 2.788 -1.752 -0.433
H -0.411 -1.504 1.482
C 0.152 1.263 -0.511

CC(=O)/C=C/[C@@H](C=O)C(F)(F)F, C7H7F3O2

Rotational constants (GHz): 1.447, 0.502, 0.438

19
CC(=O)/C=C/[C@@H](C=O)C(F)(F)F C7H7F3O2
O -1.617 2.712 1.687
C 2.275 -0.810 -0.782
C -1.239 1.572 1.507
F -0.936 -0.677 -2.558
C -1.584 0.461 2.462
F 0.989 -1.382 -3.219
C 0.229 -1.166 -2.139
H -2.156 0.873 3.287
H -0.227 2.113 -0.336
C -0.417 1.264 0.310
H -2.173 -0.303 1.955
H -0.681 -0.015 2.842
F -0.009 -2.354 -1.573
H -0.107 -0.782 0.690
C 0.074 0.056 0.031
C 0.920 -0.222 -1.170
H 1.108 0.695 -1.735
H 2.923 -1.111 -1.619
O 2.627 -0.925 0.362

CC(=O)/C=C\[C@@H](C=O)CC(C)=O, C9H12O3

Rotational constants (GHz): 2.207, 0.464, 0.425

24
CC(=O)/C=C\[C@@H](C=O)CC(C)=O C9H12O3
C -0.809 2.481 0.416
H 1.033 -0.431 0.872
H 0.004 -4.341 -1.864
H -0.875 3.849 2.070
C -0.633 -1.888 -0.684
H -1.387 4.536 0.500
H -0.337 -4.605 -0.163
O 1.684 -2.261 -0.336
C -0.695 3.863 0.995
H 0.329 4.207 0.839
C 0.374 0.225 0.297
H -1.691 -0.120 -0.373
C 0.397 -4.194 -0.857
C 1.269 0.751 -0.816
H 0.757 1.808 1.700
O 1.685 1.883 -0.838
C -0.734 -0.615 -0.270
O -1.440 2.254 -0.593
H 1.343 -4.713 -0.751
C -0.095 1.377 1.175
H 1.538 0.021 -1.593
H -1.520 -2.375 -1.071
C 0.588 -2.723 -0.600
H -0.784 1.010 1.942

CC(=O)/C=C/[C@@H](C=O)CF, C7H9FO2

Rotational constants (GHz): 2.020, 0.629, 0.547

19
CC(=O)/C=C/[C@@H](C=O)CF C7H9FO2
F 0.191 -0.309 -2.883
C -0.916 0.307 -2.322
O -3.061 1.194 -0.860
H 2.578 0.966 0.894
H 0.320 0.966 0.067
C -2.430 0.301 -0.350
H -2.734 -0.133 0.618
C -0.031 -0.058 -0.008
C -1.171 -0.292 -0.954
H 3.014 0.570 2.571
H -1.766 0.151 -2.982
O 2.055 -1.720 2.354
C 2.204 0.601 1.850
H -0.713 1.374 -2.252
C 1.633 -0.786 1.701
C 0.529 -1.014 0.739
H -1.335 -1.369 -1.047
H 1.437 1.294 2.193
H 0.197 -2.043 0.670